Effects of one substituent, calculated (gas phase, 298.15 K, from a machine-learned potential, ±0.6 kcal/mol)

Bond dissociation enthalpy:

| substituent | molecule | product | bond dissociation enthalpy (kcal/mol) |
| --- | --- | --- | --- |
| 4-aminophenyl | NCC(CF)c1ccc(N)cc1 | NC[C](CF)c1ccc(N)cc1 + [H] | 88.5 |
| 4-(trifluoromethyl)phenyl | NCC(CF)c1ccc(C(F)(F)F)cc1 | NC[C](CF)c1ccc(C(F)(F)F)cc1 + [H] | 89.8 |
| amino | NCC(N)CF | NC[C](N)CF + [H] | 90.0 |
| hydroxy | NCC(O)CF | NC[C](O)CF + [H] | 92.0 |
| methyl | CC(CN)CF | C[C](CN)CF + [H] | 97.5 |
| bromo | NCC(Br)CF | NC[C](Br)CF + [H] | 99.3 |
| H | NCCCF | NC[CH]CF + [H] | 100.3 |

| substituent | molecule | product | bond dissociation enthalpy (kcal/mol) |
| --- | --- | --- | --- |
| acetamido | COc1cccc(C(=O)CNC(C)=O)c1 | COc1c[c]cc(C(=O)CNC(C)=O)c1 + [H] | 112.5 |
| acetyl | COc1cccc(C(=O)CC(C)=O)c1 | COc1c[c]cc(C(=O)CC(C)=O)c1 + [H] | 112.7 |
| dimethylamino | COc1cccc(C(=O)CN(C)C)c1 | COc1c[c]cc(C(=O)CN(C)C)c1 + [H] | 112.7 |
| carbamoyl | COc1cccc(C(=O)CC(N)=O)c1 | COc1c[c]cc(C(=O)CC(N)=O)c1 + [H] | 112.7 |
| cyclopropyl | COc1cccc(C(=O)CC2CC2)c1 | COc1c[c]cc(C(=O)CC2CC2)c1 + [H] | 112.8 |
| tert-butyl | COc1cccc(C(=O)CC(C)(C)C)c1 | COc1c[c]cc(C(=O)CC(C)(C)C)c1 + [H] | 112.8 |
| isopropyl | COc1cccc(C(=O)CC(C)C)c1 | COc1c[c]cc(C(=O)CC(C)C)c1 + [H] | 112.8 |
| ethyl | CCCC(=O)c1cccc(OC)c1 | CCCC(=O)c1c[c]cc(OC)c1 + [H] | 112.8 |
| methyl | CCC(=O)c1cccc(OC)c1 | CCC(=O)c1c[c]cc(OC)c1 + [H] | 112.8 |
| benzyl | COc1cccc(C(=O)CCc2ccccc2)c1 | COc1c[c]cc(C(=O)CCc2ccccc2)c1 + [H] | 112.8 |
| H | COc1cccc(C(C)=O)c1 | COc1c[c]cc(C(C)=O)c1 + [H] | 112.8 |
| methoxycarbonyl | COC(=O)CC(=O)c1cccc(OC)c1 | COC(=O)CC(=O)c1c[c]cc(OC)c1 + [H] | 112.8 |
| aminomethyl | COc1cccc(C(=O)CCN)c1 | COc1c[c]cc(C(=O)CCN)c1 + [H] | 112.8 |
| vinyl | C=CCC(=O)c1cccc(OC)c1 | C=CCC(=O)c1c[c]cc(OC)c1 + [H] | 112.8 |
| methoxy | COCC(=O)c1cccc(OC)c1 | COCC(=O)c1c[c]cc(OC)c1 + [H] | 112.9 |
| phenyl | COc1cccc(C(=O)Cc2ccccc2)c1 | COc1c[c]cc(C(=O)Cc2ccccc2)c1 + [H] | 112.9 |
| methylthio | COc1cccc(C(=O)CSC)c1 | COc1c[c]cc(C(=O)CSC)c1 + [H] | 112.9 |
| methylsulfonyl | COc1cccc(C(=O)CS(C)(=O)=O)c1 | COc1c[c]cc(C(=O)CS(C)(=O)=O)c1 + [H] | 112.9 |
| formyl | COc1cccc(C(=O)CC=O)c1 | COc1c[c]cc(C(=O)CC=O)c1 + [H] | 112.9 |
| amino | COc1cccc(C(=O)CN)c1 | COc1c[c]cc(C(=O)CN)c1 + [H] | 112.9 |
| ethynyl | C#CCC(=O)c1cccc(OC)c1 | C#CCC(=O)c1c[c]cc(OC)c1 + [H] | 112.9 |
| mercapto | COc1cccc(C(=O)CS)c1 | COc1c[c]cc(C(=O)CS)c1 + [H] | 112.9 |
| hydroxymethyl | COc1cccc(C(=O)CCO)c1 | COc1c[c]cc(C(=O)CCO)c1 + [H] | 113.0 |
| acetoxy | COc1cccc(C(=O)COC(C)=O)c1 | COc1c[c]cc(C(=O)COC(C)=O)c1 + [H] | 113.0 |
| cyano | COc1cccc(C(=O)CC#N)c1 | COc1c[c]cc(C(=O)CC#N)c1 + [H] | 113.0 |
| chloro | COc1cccc(C(=O)CCl)c1 | COc1c[c]cc(C(=O)CCl)c1 + [H] | 113.0 |
| fluoro | COc1cccc(C(=O)CF)c1 | COc1c[c]cc(C(=O)CF)c1 + [H] | 113.1 |
| bromo | COc1cccc(C(=O)CBr)c1 | COc1c[c]cc(C(=O)CBr)c1 + [H] | 113.1 |
| hydroxy | COc1cccc(C(=O)CO)c1 | COc1c[c]cc(C(=O)CO)c1 + [H] | 113.1 |
| trifluoromethyl | COc1cccc(C(=O)CC(F)(F)F)c1 | COc1c[c]cc(C(=O)CC(F)(F)F)c1 + [H] | 113.1 |
| nitro | COc1cccc(C(=O)C[N+](=O)[O-])c1 | COc1c[c]cc(C(=O)C[N+](=O)[O-])c1 + [H] | 113.3 |
| carboxy | COc1cccc(C(=O)CC(=O)O)c1 | COc1c[c]cc(C(=O)CC(=O)O)c1 + [H] | 113.3 |

Proton affinity:

| substituent | molecule | product | proton affinity (kcal/mol) |
| --- | --- | --- | --- |
| bromo | N#Cc1ccc(CSCBr)cc1 | N#Cc1ccc(C[SH+]CBr)cc1 | 189.0 |
| formyl | N#Cc1ccc(CSCC=O)cc1 | N#Cc1ccc(C[SH+]CC=O)cc1 | 194.0 |
| 4-pyridyl | N#Cc1ccc(CSCc2ccncc2)cc1 | N#Cc1ccc(C[SH+]Cc2ccncc2)cc1 | 194.8 |
| chloromethyl | N#Cc1ccc(CSCCCl)cc1 | N#Cc1ccc(C[SH+]CCCl)cc1 | 196.1 |
| H | CSCc1ccc(C#N)cc1 | C[SH+]Cc1ccc(C#N)cc1 | 196.4 |
| phenoxy | N#Cc1ccc(CSCOc2ccccc2)cc1 | N#Cc1ccc(C[SH+]COc2ccccc2)cc1 | 197.5 |
| propynyl | CC#CCSCc1ccc(C#N)cc1 | CC#CC[SH+]Cc1ccc(C#N)cc1 | 198.8 |
| ethyl | CCCSCc1ccc(C#N)cc1 | CCC[SH+]Cc1ccc(C#N)cc1 | 199.9 |
| 4-methylphenyl | Cc1ccc(CSCc2ccc(C#N)cc2)cc1 | Cc1ccc(C[SH+]Cc2ccc(C#N)cc2)cc1 | 201.6 |
| allyl | C=CCCSCc1ccc(C#N)cc1 | C=CCC[SH+]Cc1ccc(C#N)cc1 | 202.2 |
| benzyl | N#Cc1ccc(CSCCc2ccccc2)cc1 | N#Cc1ccc(C[SH+]CCc2ccccc2)cc1 | 203.2 |